## Isomers, calculated (isolated molecules, 298.15 K)

### C12H19ClN6O3 (±1.3 kJ/mol)

{"isomer": "CC(=O)Nc1nnn(/C(=N/O)O[C@H]2CCCCCCN2)c1Cl", "delta_h_relative_to_the_lowest_isomer_listed_kj_per_mol": 11.5}
{"isomer": "CC(=O)Nc1nnn(/C(=N\\O)O[C@H]2CCCCCCN2)c1Cl", "delta_h_relative_to_the_lowest_isomer_listed_kj_per_mol": 0.0}

### C7H10O2S (±1.9 kJ/mol)

{"isomer": "C=C(/C=C/[S@](C)=O)[C@@H]1CO1", "delta_h_relative_to_the_lowest_isomer_listed_kj_per_mol": 248.7}
{"isomer": "C=C(/C=C/[C@H]1CO1)[S@](C)=O", "delta_h_relative_to_the_lowest_isomer_listed_kj_per_mol": 247.9}
{"isomer": "C=C/C=C/C(=C)S(C)(=O)=O", "delta_h_relative_to_the_lowest_isomer_listed_kj_per_mol": 130.9}
{"isomer": "C=C[C@H](CO)S/C=C/C=O", "delta_h_relative_to_the_lowest_isomer_listed_kj_per_mol": 108.5}
{"isomer": "C=CCS/C=C/C(=O)OC", "delta_h_relative_to_the_lowest_isomer_listed_kj_per_mol": 50.7}
{"isomer": "C=C[C@H](S/C=C/C)C(=O)O", "delta_h_relative_to_the_lowest_isomer_listed_kj_per_mol": 23.4}
{"isomer": "C=CS[C@H](C=C)CC(=O)O", "delta_h_relative_to_the_lowest_isomer_listed_kj_per_mol": 22.2}
{"isomer": "C=C(/C=C/CC(=O)O)SC", "delta_h_relative_to_the_lowest_isomer_listed_kj_per_mol": 0.0}

### C15H28FN3OS (±1.3 kJ/mol)

{"isomer": "ON[C@]1(C[C@H]2CCC[C@H]3CNCC[C@H]32)SCCNC[C@H]1F", "delta_h_relative_to_the_lowest_isomer_listed_kj_per_mol": 34.7}
{"isomer": "ON[C@]1(C[C@H]2CCC[C@@H]3CNCC[C@H]32)SCCNC[C@@H]1F", "delta_h_relative_to_the_lowest_isomer_listed_kj_per_mol": 30.5}
{"isomer": "ON[C@]1(C[C@H]2CCC[C@H]3CNCC[C@H]32)SCCNC[C@@H]1F", "delta_h_relative_to_the_lowest_isomer_listed_kj_per_mol": 7.7}
{"isomer": "ON[C@]1(C[C@H]2CCC[C@H]3CNCC[C@@H]32)SCCNC[C@H]1F", "delta_h_relative_to_the_lowest_isomer_listed_kj_per_mol": 0.0}

### C15H15NOS (±3 kJ/mol)

{"isomer": "C=C[C@H](N/C=C\\Oc1ccccc1)c1cccs1", "delta_h_relative_to_the_lowest_isomer_listed_kj_per_mol": 229.2}
{"isomer": "CS[C@H](NC(=O)c1ccccc1)c1ccccc1", "delta_h_relative_to_the_lowest_isomer_listed_kj_per_mol": 0.0}

### C11H17BrFNO3 (±1.1 kJ/mol)

{"isomer": "COC(=O)[C@]12CCN[C@@H]1OCC[C@]2(Br)[C@H](C)F", "delta_h_relative_to_the_lowest_isomer_listed_kj_per_mol": 29.6}
{"isomer": "COC(=O)[C@]12CCN[C@H]1OCC[C@]2(Br)[C@H](C)F", "delta_h_relative_to_the_lowest_isomer_listed_kj_per_mol": 6.8}
{"isomer": "COC(=O)[C@]12CCN[C@H]1OCC[C@@]2(Br)[C@H](C)F", "delta_h_relative_to_the_lowest_isomer_listed_kj_per_mol": 5.0}
{"isomer": "COC(=O)[C@]12CCN[C@H]1OCC[C@@]2(Br)[C@@H](C)F", "delta_h_relative_to_the_lowest_isomer_listed_kj_per_mol": 0.0}

### C9H15N5O2Si (±3 kJ/mol)

{"isomer": "CC(=O)c1c(NC(N)=O)nnnc1[Si](C)(C)C", "delta_h_relative_to_the_lowest_isomer_listed_kj_per_mol": 75.0}
{"isomer": "C[Si](C)(C)N(Cc1ncc(O)o1)c1nc[nH]n1", "delta_h_relative_to_the_lowest_isomer_listed_kj_per_mol": 0.0}